## Calculated enthalpies of homolysis of C=Cc1ncc(C(C)=O)cn1 (isolated molecules, 298.15 K, ±2 kJ/mol)

bond	radicals formed	enthalpy of homolysis (kJ/mol)
C-C	C=Cc1ncc([C]=O)cn1 + [CH3]	358.8
C-H	[CH2]C(=O)c1cnc(C=C)nc1 + [H]	404.2
C-C	C=Cc1nc[c]cn1 + C[C]=O	413.8
C-H	C=Cc1n[c]c(C(C)=O)cn1 + [H]	439.7
C-H	[CH]=Cc1ncc(C(C)=O)cn1 + [H]	470.9
C-H	C=[C]c1ncc(C(C)=O)cn1 + [H]	471.5
C-C	[CH]=C + CC(=O)c1cn[c]nc1	484.6